**Calculated isomers of C11H17N5OS (gas phase, 298.15 K, ±0.3 kcal/mol)**

isomer	ΔH relative to the lowest isomer listed (kcal/mol)
CN(c1ccnnn1)[C@H]1OCS[C@H]2CCNC[C@H]12	0.0
CN(c1ccnnn1)[C@H]1OCS[C@@H]2CCNC[C@@H]21	0.8
CN(c1ccnnn1)[C@H]1OCS[C@H]2CCNC[C@@H]12	2.3
CN(c1ccnnn1)[C@H]1OCS[C@@H]2CCNC[C@H]21	5.0